**Geometry (computed, gas phase, Å, at the energy minimum)**

20
C5H9NO4S
H 1.8654 0.2016 -1.0233
C 0.9634 -0.4087 0.7992
C 2.0152 -0.5899 -0.2790
C 0.9254 -2.0517 -1.7418
C -2.4431 0.6619 0.9819
O 2.0075 -1.8577 -0.8440
N 1.0105 0.8793 1.3995
O -1.7531 2.9044 -0.1672
H -0.0331 -1.9825 -1.2291
O 0.2350 -1.2654 1.2257
H 1.0467 -3.0462 -2.1590
H 0.1629 2.7183 1.7185
H 2.9881 -0.4348 0.1890
H -2.7263 1.2345 1.8611
H -2.0019 -0.2967 1.2444
O -0.7905 0.7672 -1.0246
H -3.2977 0.5383 0.3192
C 0.1280 1.7566 1.2129
S -1.2575 1.5814 0.0602
H 0.9551 -1.3100 -2.5437

Structure: COCC(=O)/N=C\S(C)(=O)=O